# Calculated bonds broken and formed (gas phase, 298.15 K, bond dissociation enthalpies in kJ/mol, machine-learned potential, ±2 kJ/mol)

O=[N+]([O-])C1CCCOC1 + water, O -> OC1CCCOC1 + O=[NH+][O-]
Broken: C-N in O=[N+]([O-])C1CCCOC1 260.8, O-H in water, O 496.4
Formed: C-O in OC1CCCOC1 406.9, N-H in O=[NH+][O-] 294.5
ΔH = 757.2 - 701.4 = 55.8 kJ/mol